Distorted molecules, calculated positions (Å) and forces (eV/Å, ±0.009). Atoms in the order of the SMILES, hydrogens last

N#CCCN(C=O)CCN:

Energy above the relaxed shape: 0.281 eV

atom x y z Fx Fy Fz
N1 -1.828 -2.698 -1.417 0.579 0.312 0.068
C2 -0.781 -2.225 -1.589 -0.522 -0.514 -0.637
C3 0.535 -1.627 -1.825 -0.581 -0.002 1.457
C4 0.867 -0.786 -0.574 2.009 1.073 -2.646
N5 -0.011 0.315 -0.422 -1.539 0.930 0.813
C6 0.086 1.405 -1.251 0.724 -1.267 0.909
O7 0.953 1.455 -2.092 0.164 0.468 -0.777
C8 -1.010 0.269 0.652 0.068 1.163 -0.274
C9 -0.403 0.497 2.030 -0.161 0.573 -0.098
N10 0.202 1.834 2.108 0.846 -0.857 -2.595
H11 0.540 -0.990 -2.674 -0.208 0.528 -0.753
H12 1.283 -2.381 -1.968 0.276 -0.541 -0.023
H13 1.886 -0.377 -0.776 -0.571 -0.321 0.347
H14 0.900 -1.395 0.267 -0.131 -0.878 1.601
H15 -0.620 2.196 -1.014 -0.268 0.188 -0.075
H16 -1.517 -0.676 0.604 -0.340 -0.451 0.038
H17 -1.741 1.084 0.458 0.429 -0.585 0.110
H18 -1.208 0.500 2.748 -0.332 -0.268 0.239
H19 0.276 -0.313 2.284 0.170 -0.170 0.059
H20 0.466 2.038 3.030 0.488 0.276 1.293
H21 1.073 1.802 1.521 -1.102 0.347 0.944

C=CCC1=CCCS1(=O)=O:

Energy above the relaxed shape: 0.455 eV

atom x y z Fx Fy Fz
C1 1.731 1.392 2.581 -0.549 0.889 2.033
C2 1.772 0.846 1.393 1.525 0.511 -1.675
C3 1.138 -0.425 1.022 -0.690 -0.886 0.502
C4 0.096 -0.279 -0.015 -1.097 1.466 -1.696
C5 -0.459 0.860 -0.547 1.118 -1.976 0.817
C6 -1.442 0.620 -1.678 -0.720 1.899 0.781
C7 -1.887 -0.818 -1.625 1.611 -1.148 -2.921
S8 -0.542 -1.747 -0.856 -1.725 3.485 2.288
O9 -1.099 -2.579 0.151 -0.140 -1.261 0.375
O10 0.390 -2.184 -1.796 1.725 -1.279 -1.833
H11 2.204 2.356 2.816 -0.107 -0.618 -0.209
H12 1.149 0.930 3.402 0.386 0.295 -0.585
H13 2.422 1.319 0.606 -0.856 -0.408 0.709
H14 0.658 -0.917 1.890 0.345 0.217 -0.188
H15 1.875 -1.122 0.641 0.305 -0.240 -0.046
H16 -0.149 1.848 -0.188 -0.319 -0.380 -0.314
H17 -0.980 0.909 -2.625 -0.090 -0.198 0.011
H18 -2.307 1.327 -1.513 0.691 -0.828 -0.373
H19 -1.986 -1.270 -2.673 -0.127 0.602 1.484
H20 -2.736 -1.003 -1.046 -1.284 -0.140 0.842